A distorted molecule, calculated positions (Å) and forces (eV/Å, ±0.009). Atoms in the order of the SMILES, hydrogens last

# COc1ccc(C[C@@](N)(O)C(C)=O)cc1

Energy above the relaxed shape: 5.720 eV

C1: at (-1.815, -3.247, 3.441); force (-0.637, -4.754, 0.150)
O2: at (-2.185, -3.021, 2.069); force (-0.751, -1.815, 2.678)
C3: at (-1.751, -1.938, 1.539); force (4.007, 5.398, -2.282)
C4: at (-2.102, -1.673, 0.152); force (-2.612, -6.116, 5.059)
C5: at (-1.626, -0.795, -0.571); force (5.277, 10.725, -5.004)
C6: at (-0.578, 0.199, 0.076); force (-4.688, 1.143, -10.828)
C7: at (-0.068, 1.458, -0.756); force (-2.601, -3.939, 0.315)
C8: at (0.965, 0.956, -1.651); force (1.380, 2.399, -4.739)
N9: at (2.132, 0.466, -1.027); force (-2.039, -5.682, 2.468)
O10: at (0.346, 0.158, -2.759); force (1.248, 2.372, 0.850)
C11: at (1.605, 2.322, -2.429); force (-1.439, -3.507, 3.010)
C12: at (2.582, 3.027, -1.479); force (-2.267, -1.017, -2.383)
O13: at (1.216, 2.533, -3.538); force (0.493, 1.046, -0.737)
C14: at (-0.354, 0.068, 1.283); force (6.148, 1.346, 8.618)
C15: at (-0.735, -0.973, 2.064); force (-5.154, -5.306, -0.418)
H16: at (-2.115, -2.576, 4.200); force (-0.532, 1.422, 0.064)
H17: at (-2.374, -4.276, 3.726); force (1.152, 2.341, -0.754)
H18: at (-0.749, -3.506, 3.596); force (-0.367, 0.505, -0.605)
H19: at (-2.694, -2.295, -0.428); force (-1.785, -1.808, 0.003)
H20: at (-2.009, -0.458, -1.651); force (1.115, -1.345, 2.484)
H21: at (-0.881, 1.924, -1.322); force (0.178, -0.170, 0.178)
H22: at (0.288, 2.066, -0.027); force (1.206, 2.162, 1.866)
H23: at (1.676, -0.494, -0.493); force (1.719, 3.183, -1.042)
H24: at (2.671, -0.082, -1.696); force (0.137, 0.538, -0.432)
H25: at (0.376, 0.912, -3.429); force (-0.288, -1.548, 0.421)
H26: at (2.450, 3.939, -1.889); force (1.335, 3.598, -1.551)
H27: at (2.108, 3.197, -0.561); force (-0.032, -0.966, 1.762)
H28: at (3.487, 2.505, -1.607); force (1.205, 0.038, 0.586)
H29: at (0.572, 0.653, 1.800); force (-2.379, -0.659, -1.233)
H30: at (-0.499, -1.196, 3.052); force (0.974, 0.415, 1.490)